# Geometry (computed, isolated molecules, Å, at the energy minimum)

30
C9H16ClN3O
C 3.3439 -1.6619 1.9837
Cl -3.4869 1.2763 0.1193
N 1.0742 1.3195 0.6682
O 2.1025 -1.0104 1.8180
C 0.1721 0.4394 0.1749
N 0.1091 2.3941 -0.8835
C -1.5511 0.7630 -1.7553
H 3.9094 -1.1028 2.7229
H -0.9711 -1.9041 2.4232
C 1.2868 -1.6791 0.8741
H -0.2301 -0.3503 2.8123
H 1.0947 -2.7032 1.2153
H 3.2017 -2.6864 2.3373
H -0.2563 0.3237 -3.4312
H 1.7594 1.1379 1.3825
C -0.7964 -0.8919 2.0575
C -0.4468 1.1494 -0.8268
H 1.8035 -1.7293 -0.0913
H -3.5760 1.3719 -2.2173
C -0.0307 -0.9315 0.7336
H 3.9016 -1.6871 1.0435
H -2.5553 2.6598 -1.5324
H -0.6269 -1.4863 0.0053
N 1.0367 2.4914 0.0253
H -1.9303 0.6587 -3.8925
H -0.8538 1.9788 -3.3995
H -1.7556 -0.3974 1.9213
H -1.8076 -0.2837 -1.5775
C -1.1260 0.9411 -3.2135
C -2.7948 1.6005 -1.4976
SMILES: COC[C@@H](C)c1[nH]nnc1[C@H](C)CCl

30
C10H16N2O2
H 2.1721 -2.8051 -1.4011
O 1.9426 -0.8802 1.1891
H 0.7484 -2.5806 -0.3917
H 2.7454 0.6208 0.0252
C 1.5847 -0.7379 -1.1834
C 0.3472 0.1201 -1.1135
H 2.1039 -0.4200 -2.0887
C 2.7812 -0.6044 2.2866
C -1.7674 1.7558 -1.1463
H 2.2709 -0.9459 3.1827
H 3.4740 -0.9848 -0.1836
H -2.7014 -1.2627 1.2881
N 0.2638 1.0768 -2.0284
H -2.7707 3.3728 -2.0624
C 2.5275 -0.4526 -0.0241
H -3.5947 -0.1261 2.3255
C -0.6350 -0.0872 -0.1331
H -3.0129 3.2761 -0.3037
H 3.7366 -1.1298 2.1942
N -0.8020 1.8912 -2.0389
C -1.7163 0.7587 -0.1481
H -0.5041 -0.8653 0.6007
O -2.7509 0.7319 0.7175
H 0.6190 -2.4161 -2.1474
C -2.9226 2.7003 -1.2242
H -3.8577 2.1568 -1.3539
H 2.9791 0.4684 2.3701
H -1.8158 -0.1419 2.3514
C 1.2566 -2.2247 -1.2858
C -2.7015 -0.2644 1.7271
SMILES: COC[C@@H](C)c1cc(OC)c(C)nn1

38
C12H18FN5OS
H 2.4596 0.5207 -1.1764
H 0.0982 2.8835 3.4838
C 2.6816 -0.4769 -1.5553
C -0.2776 -2.3393 -0.8576
H -2.8120 1.2400 0.7243
C -1.1864 1.2320 4.1940
N -1.1108 1.5175 1.9458
H -0.0334 2.7209 5.2730
C 1.4402 -1.0645 -2.2207
C 1.7786 0.4664 -5.5252
F -2.2185 1.5033 5.0514
H 2.9995 -1.0954 -0.7166
S 1.1662 0.8014 4.3088
H -2.9990 -2.2695 1.6980
H 0.1095 -0.6551 -3.8737
O 2.0761 -0.3063 -4.3872
H -0.6059 -0.3547 5.5662
C -1.7414 -1.2702 0.5091
N -0.1892 0.0173 -0.7665
C 1.0335 -0.2515 -3.4396
H -2.8805 -0.6121 2.0715
C 0.2904 -1.1360 -1.2544
H 3.4970 -0.4083 -2.2715
H -1.4087 2.0658 -0.0332
H 0.0899 -3.2772 -1.2547
C -0.0164 2.2011 4.3197
N -2.8080 -1.3364 1.3731
H 2.6183 0.3765 -6.2084
H 0.8712 0.1079 -6.0213
N -1.2801 -2.4178 0.0185
C -1.1935 -0.0346 0.0949
N -1.8144 1.1032 2.8763
H 1.6386 1.5194 -5.2618
H 1.6590 -2.0795 -2.5611
C -0.4340 -0.0569 4.5353
C -1.7253 1.2657 0.6284
H -0.6120 -0.8860 3.8539
H 0.8396 0.7855 -3.1405
SMILES: COC[C@@H](C)c1cnc(N)c(C/N=N/C2(F)CSC2)n1

37
C13H13BrN8O2
H 3.3120 -3.3718 -2.7291
C -0.5420 0.6230 1.3776
N -0.7074 -1.3732 0.0541
C 1.1435 -2.4171 -3.8286
H -0.9267 2.6344 6.4894
H -0.7862 -2.9419 -1.2461
H 2.6758 -4.5378 -3.9109
N -0.0806 0.1847 -2.2356
C -0.4747 -0.0267 0.1435
H -0.2395 -0.9201 -4.3898
C -0.5486 2.4719 3.7467
N 0.0832 2.0709 -0.9286
H 1.9442 -1.6838 -3.6782
Br -0.6547 5.1274 8.2976
N -0.6727 3.4800 6.0069
C -0.2824 1.9756 1.3507
C -0.6225 -1.8781 -1.1450
N -0.1363 4.8531 4.3842
H 2.5145 -4.8592 -2.1698
H -1.3062 -3.0396 -5.0014
C -0.4464 3.6163 4.6771
H -0.0630 3.7832 2.2771
C -0.4770 4.7270 6.5016
H 1.2393 -2.8255 -4.8423
C 2.5071 -4.0841 -2.9300
C -0.3127 -1.0992 -2.3150
C -0.1593 0.7382 -0.9935
H -1.2962 -3.5972 -3.3344
H -2.3224 -2.2352 -3.8057
C -0.2131 -1.7427 -3.6741
N 0.0214 2.6682 0.2223
N -0.1551 5.5737 5.5589
O 1.2477 -3.4517 -2.8756
N -0.2887 2.8140 2.4627
H -0.7796 0.0923 2.2847
C -1.3561 -2.7119 -3.9637
O -0.8384 1.3631 4.1622
SMILES: COC[C@@H](C)c1cnc2cc(NC(=O)c3nnc(Br)[nH]3)nnc2n1

20
C6H10N2OS
H 1.1479 0.7289 3.1448
N -1.2258 -1.3704 -1.5324
C 0.1179 0.5855 2.8047
C 0.8277 -0.0477 0.6747
H -0.1980 -0.4301 3.0596
C 1.5358 -0.6326 -1.6486
H 0.6941 1.2405 -0.9991
H 2.5598 -0.3393 -1.4209
C -0.8726 -0.1651 -1.1149
H 0.6193 -1.0936 0.9342
C 0.5571 0.1739 -0.8063
S -2.8441 -1.3657 -1.7112
N -3.1486 0.1702 -1.2634
C -1.9835 0.7109 -0.9598
H 1.8835 0.1538 0.8932
H 1.4242 -1.6972 -1.4525
H -1.9277 1.7331 -0.6192
H 1.3581 -0.4716 -2.7098
O 0.0026 0.8175 1.4192
H -0.5277 1.2989 3.3076
SMILES: COC[C@@H](C)c1cnsn1

25
C9H12N2O2
H 0.5721 -0.4245 -1.9995
C -1.4645 1.3355 -1.3522
C -1.2176 -2.1430 2.1506
C 0.8799 0.4653 -1.4403
C -0.8575 0.0750 1.8098
H 3.8957 -0.5322 -0.7403
O -0.8872 2.4791 1.9232
C 3.0596 -0.3555 -1.4104
H -1.1202 -3.3637 0.3765
C -1.0267 -2.3688 0.7919
H 0.1112 1.7985 0.0244
N -0.7157 -1.3894 -0.0510
H 3.3685 0.3435 -2.1940
H 2.7657 -1.2993 -1.8797
C -0.8662 1.4068 2.4798
H 1.1187 1.2603 -2.1574
H -2.2455 1.7307 -0.7050
O 2.0063 0.1755 -0.6421
H -1.2009 2.1065 -2.0751
N -1.1349 -0.9209 2.6602
C -0.6104 -0.1516 0.4455
H -1.8601 0.4740 -1.8905
C -0.2393 0.9338 -0.5324
H -1.4426 -2.9535 2.8299
H -0.8885 1.3181 3.5778
SMILES: COC[C@@H](C)c1nccnc1C=O